## Reaction enthalpies from bond strengths, computed (isolated molecules, 298.15 K, bond dissociation enthalpies in kJ/mol, ±2 kJ/mol)

c1ncc(C2CC2)o1 + hydrogen bromide, Br -> Brc1cnco1 + cyclopropane, C1CC1
Broken: C-C in c1ncc(C2CC2)o1 514.7, Br-H in hydrogen bromide, Br 364.7
Formed: C-Br in Brc1cnco1 361.0, C-H in cyclopropane, C1CC1 454.7
ΔH = 879.4 - 815.7 = 63.7 kJ/mol

NCC(N)C(=O)NCO + hydrogen, [H][H] -> ammonia, N + CC(N)C(=O)NCO
Broken: N-C in NCC(N)C(=O)NCO 370.0, H-H in hydrogen, [H][H] 435.4
Formed: N-H in ammonia, N 448.6, C-H in CC(N)C(=O)NCO 428.8
ΔH = 805.4 - 877.4 = -72.0 kJ/mol

FC1CC1C(F)(F)F + hydrogen, [H][H] -> trifluoromethylcyclopropane, FC(F)(F)C1CC1 + hydrogen fluoride, F
Broken: C-F in FC1CC1C(F)(F)F 498.2, H-H in hydrogen, [H][H] 435.4
Formed: C-H in trifluoromethylcyclopropane, FC(F)(F)C1CC1 459.7, F-H in hydrogen fluoride, F 570.3
ΔH = 933.6 - 1030.0 = -96.4 kJ/mol